# Dissociation curves, calculated (isolated molecules, molecules kept rigid in the shapes that they have in contact, zero with the same shapes far apart, ±0.4 kJ/mol)

## CBr and OO, Br···H

distance (Å)	energy (kJ/mol)
2.10	-8
2.30	-18
2.50	-21
2.70	-19
2.90	-17
3.20	-13
3.50	-9
4.00	-6
4.50	-3
5.50	-2
6.50	-1
8.50	0

## C[C@@H](S)Cl and C=C, Cl···C

distance (Å)	energy (kJ/mol)
3.31	-8
3.51	-12
3.71	-13
3.91	-12
4.11	-11
4.41	-8
4.71	-6
5.21	-4
5.71	-2
6.71	-1
7.71	0
9.71	0

## S[C@@H]1COCO1 and Nc1ccccc1, C···C

distance (Å)	energy (kJ/mol)
2.99	-13
3.19	-25
3.39	-28
3.59	-26
3.79	-23
4.09	-18
4.39	-13
4.89	-8
5.39	-5
6.39	-2
7.39	-1
9.39	0

## ClCC1C=C1 and CN(C)C, C···N

distance (Å)	energy (kJ/mol)
2.86	-11
3.06	-20
3.26	-22
3.46	-21
3.66	-19
3.96	-14
4.26	-11
4.76	-7
5.26	-4
6.26	-2
7.26	-1
9.26	0

## [SiH3]CCCBr and CC=O, C···O

distance (Å)	energy (kJ/mol)
2.88	-9
3.08	-15
3.28	-16
3.48	-15
3.68	-14
3.98	-11
4.28	-9
4.78	-6
5.28	-4
6.28	-2
7.28	-1
9.28	-1

## CNC and c1ccc2[nH]ccc2c1, N···H

distance (Å)	energy (kJ/mol)
1.55	-15
1.75	-34
1.95	-38
2.15	-36
2.35	-31
2.65	-24
2.95	-18
3.45	-11
3.95	-7
4.95	-3
5.95	-2
7.95	-1